Enthalpies of isomers of C5H7NOS, calculated (gas phase, 298.15 K, from a machine-learned potential, ±0.18 kcal/mol)

isomer	enthalpy above the lowest of these (kcal/mol)
CSC/C(O)=C/C#N	1.4
CSC/C(O)=C\C#N	0.0